**Reaction enthalpies from bond strengths (computed, isolated molecules, 298.15 K, bond dissociation enthalpies in kJ/mol, from a machine-learned potential, ±2 kJ/mol)**

CC(=O)Oc1cnc(C(C)=O)cn1 + C -> CC + CC(=O)Oc1cnc(C=O)cn1
Broken: C-C in CC(=O)Oc1cnc(C(C)=O)cn1 371.5, C-H in C 438.0
Formed: C-C in CC 376.5, C-H in CC(=O)Oc1cnc(C=O)cn1 389.9
ΔH = 809.5 - 766.4 = 43.1 kJ/mol

COC(=O)NCC#N + ClCl -> Cl + COC(=O)NC(Cl)C#N
Broken: H-C in COC(=O)NCC#N 354.4, Cl-Cl in ClCl 242.0
Formed: H-Cl in Cl 431.1, C-Cl in COC(=O)NC(Cl)C#N 272.5
ΔH = 596.4 - 703.6 = -107.2 kJ/mol